## Reaction enthalpies from bond strengths, computed (gas phase, 298.15 K, bond dissociation enthalpies in kJ/mol, ±2 kJ/mol)

C=CCCC(C)F + methane (C) -> CCCC(C)F + ethylene (C=C)
Broken: C-C in C=CCCC(C)F 420.7, C-H in methane (C) 438.0
Formed: C-C in CCCC(C)F 374.8, C-H in ethylene (C=C) 462.1
ΔH = 858.7 - 836.9 = 21.8 kJ/mol

O=C1NCC1C1CCC1 + water (O) -> O=C1NCC1O + cyclobutane (C1CCC1)
Broken: C-C in O=C1NCC1C1CCC1 386.4, O-H in water (O) 496.4
Formed: C-O in O=C1NCC1O 394.8, C-H in cyclobutane (C1CCC1) 417.6
ΔH = 882.8 - 812.4 = 70.4 kJ/mol

FCC#C[SiH3] + water (O) -> OCF + silylacetylene (C#C[SiH3])
Broken: C-C in FCC#C[SiH3] 508.8, O-H in water (O) 496.4
Formed: C-O in OCF 431.5, C-H in silylacetylene (C#C[SiH3]) 551.1
ΔH = 1005.2 - 982.6 = 22.6 kJ/mol

N#CCCC(=O)C=CS + hydrogen chloride (Cl) -> N#CCCl + CC(=O)C=CS
Broken: C-C in N#CCCC(=O)C=CS 323.2, Cl-H in hydrogen chloride (Cl) 431.1
Formed: C-Cl in N#CCCl 297.3, C-H in CC(=O)C=CS 400.8
ΔH = 754.3 - 698.1 = 56.2 kJ/mol

CC(C=O)CCF + bromine (BrBr) -> O=CBr + CC(Br)CCF
Broken: C-C in CC(C=O)CCF 345.5, Br-Br in bromine (BrBr) 192.5
Formed: C-Br in O=CBr 283.1, C-Br in CC(Br)CCF 299.9
ΔH = 538.0 - 583.0 = -45.0 kJ/mol